Enthalpies of isomers (calculated, gas phase, 298.15 K, from a machine-learned potential, ±0.9 kJ/mol)

**C9H17N**

isomer	enthalpy above the lowest of these (kJ/mol)
C=CCN/C=C/C(C)(C)C	0
C=CCN/C=C\C(C)(C)C	9

**C9H17BO3**

isomer	enthalpy above the lowest of these (kJ/mol)
CC(C)(C)[C@@H]1CC[C@@H](B(O)O)C1=O	0
CC(C)(C)[C@@H]1CC[C@H](B(O)O)C1=O	1

**C12H18N4O3**

isomer	enthalpy above the lowest of these (kJ/mol)
CC(=O)N[C@@H]1CCCC[C@@H](OC(=O)c2ncn[nH]2)C1	0
CC(=O)N[C@@H]1CCCC[C@H](OC(=O)c2ncn[nH]2)C1	10

**C7H8O3**

isomer	enthalpy above the lowest of these (kJ/mol)
C#C[C@@H]1CO[C@@H](C(=O)O)C1	0
C#C[C@@H]1CO[C@H](C(=O)O)C1	1